# Enthalpies of isomers (computed, isolated molecules, 298.15 K)

## C14H16OS (±0.7 kcal/mol)

isomer	ΔH relative to the lowest isomer listed (kcal/mol)
C=C[C@H](S/C=C/Cc1ccccc1)C(C)=O	0.0
COc1ccc([C@@H]2C=C[C@@H](SC)C=C2)cc1	0.6
C[S@](=O)[C@@H]1C=C[C@H](Cc2ccccc2)C=C1	3.2
C=C[C@H](S/C=C/Oc1ccccc1)C(=C)C	21.5

## C6H11NOS (±0.19 kcal/mol)

isomer	ΔH relative to the lowest isomer listed (kcal/mol)
C=CN[C@H](C=C)[S@](C)=O	0.0
C=CN[C@H](C=C)[S@@](C)=O	0.7